## Vibrations (calculated, gas phase, harmonic)

### O=C(N[C@H]1CCCCCN1)[C@@H]1CCCS[C@H]2CN[C@H]12, C14H25N3OS

Frequencies (harmonic, cm-1): 26, 30, 42, 73, 83, 87, 126, 152, 188, 205, 224, 255, 259, 293, 308, 315, 329, 358, 364, 384, 402, 423, 465, 480, 501, 525, 592, 611, 633, 674, 708, 749, 764, 796, 813, 817, 831, 848, 860, 884, 911, 918, 939, 958, 968, 981, 992, 1003, 1017, 1019, 1038, 1052, 1059, 1066, 1087, 1110, 1114, 1127, 1134, 1151, 1158, 1179, 1188, 1212, 1230, 1231, 1234, 1261, 1267, 1268, 1278, 1291, 1304, 1305, 1324, 1326, 1345, 1358, 1362, 1369, 1372, 1379, 1383, 1392, 1393, 1402, 1404, 1417, 1422, 1473, 1478, 1483, 1487, 1491, 1494, 1501, 1509, 1515, 1520, 1563, 1714, 3003, 3010, 3014, 3018, 3020, 3023, 3026, 3032, 3036, 3041, 3045, 3046, 3066, 3068, 3076, 3081, 3086, 3096, 3098, 3099, 3109, 3115, 3466, 3525, 3540
Zero-point energy: 1029.6 kJ/mol
Entropy at 298.15 K (vibrations below 60 cm^-1 counted as 60): 571.7 J/(mol K)
Rotational constants (GHz): 0.655, 0.185, 0.179

### O=C(N[C@H]1CCCCCN1)[C@H]1CCCc2cnc3ccsc3c2C1, C19H25N3OS

Frequencies (harmonic, cm-1): 18, 35, 53, 60, 77, 88, 118, 138, 156, 180, 194, 233, 236, 249, 266, 301, 305, 315, 330, 342, 370, 387, 397, 412, 419, 448, 477, 500, 514, 524, 541, 563, 578, 598, 612, 642, 656, 669, 716, 744, 750, 763, 795, 806, 825, 840, 847, 852, 861, 878, 905, 913, 915, 920, 938, 950, 964, 988, 992, 1018, 1029, 1042, 1055, 1068, 1070, 1097, 1105, 1126, 1138, 1145, 1178, 1187, 1203, 1208, 1220, 1233, 1242, 1251, 1256, 1266, 1279, 1281, 1297, 1316, 1328, 1330, 1343, 1344, 1370, 1374, 1381, 1385, 1392, 1394, 1395, 1401, 1405, 1407, 1418, 1428, 1477, 1479, 1484, 1485, 1488, 1490, 1495, 1498, 1502, 1508, 1510, 1537, 1540, 1590, 1612, 1722, 2988, 3005, 3008, 3025, 3026, 3031, 3035, 3037, 3038, 3050, 3062, 3067, 3070, 3077, 3078, 3078, 3084, 3086, 3087, 3105, 3150, 3227, 3250, 3563, 3625
Zero-point energy: 1105.6 kJ/mol
Entropy at 298.15 K (vibrations below 60 cm^-1 counted as 60): 616.2 J/(mol K)
Rotational constants (GHz): 0.298, 0.226, 0.170

### O=C(N[C@H]1CCCCCN1)c1cncnc1, C11H16N4O

Frequencies (harmonic, cm-1): 30, 35, 65, 76, 121, 168, 192, 209, 244, 271, 314, 327, 360, 387, 402, 413, 438, 477, 519, 557, 628, 638, 719, 735, 747, 768, 778, 845, 850, 880, 909, 917, 941, 988, 994, 1001, 1026, 1036, 1056, 1059, 1069, 1120, 1127, 1145, 1176, 1192, 1199, 1218, 1234, 1249, 1255, 1298, 1301, 1329, 1355, 1370, 1382, 1383, 1396, 1403, 1408, 1428, 1442, 1460, 1479, 1486, 1490, 1496, 1508, 1510, 1545, 1602, 1633, 1723, 2970, 3007, 3011, 3030, 3042, 3067, 3072, 3081, 3084, 3089, 3090, 3160, 3196, 3200, 3566, 3637
Zero-point energy: 716.8 kJ/mol
Entropy at 298.15 K (vibrations below 60 cm^-1 counted as 60): 497.6 J/(mol K)
Rotational constants (GHz): 1.401, 0.233, 0.223